# Reaction enthalpies from bond strengths (calculated, gas phase, 298.15 K, bond dissociation enthalpies in kcal/mol, machine-learned potential, ±0.5 kcal/mol)

COC(=O)C=CCBr + [H][H] (hydrogen) -> C (methane) + O=C(O)C=CCBr
Broken: C-O in COC(=O)C=CCBr 88.5, H-H in [H][H] (hydrogen) 104.1
Formed: C-H in C (methane) 104.7, O-H in O=C(O)C=CCBr 110.2
ΔH = 192.6 - 214.9 = -22.3 kcal/mol

COC(=O)C=CCC(N)=O + O (water) -> NC(=O)O + CC=CC(=O)OC
Broken: C-C in COC(=O)C=CCC(N)=O 72.1, O-H in O (water) 118.6
Formed: C-O in NC(=O)O 109.2, C-H in CC=CC(=O)OC 85.9
ΔH = 190.7 - 195.1 = -4.4 kcal/mol